Isomers (calculated, isolated molecules, 298.15 K)

C5H6FNO3 (±0.5 kcal/mol):

| isomer | ΔH relative to the lowest isomer listed (kcal/mol) |
| --- | --- |
| O=C(O)N1C[C@H](F)CC1=O | 0.0 |
| NC(=O)[C@H]1C[C@H](F)OC1=O | 3.5 |
| NC(=O)C(=O)CCC(=O)F | 8.2 |
| NC(=O)[C@H]1C[C@H](F)C(=O)O1 | 15.7 |
| CC(=O)NC(=O)C(=O)CF | 23.7 |
| O=C(O)C[C@H]1NC(=O)[C@H]1F | 27.1 |
| CC(=O)O[C@H]1C(=O)N[C@@H]1F | 31.4 |
| COC(=O)[C@H]1NC(=O)[C@@H]1F | 42.0 |
| O=C(O)[C@H]1CC(=O)N(F)C1 | 59.1 |

C7H12OS2 (±0.2 kcal/mol):

| isomer | ΔH relative to the lowest isomer listed (kcal/mol) |
| --- | --- |
| CS[C@]12CCC[C@H]1COS2 | 0.0 |
| CS[C@]12CCC[C@@H]1COS2 | 12.1 |

C11H18F2 (±0.2 kcal/mol):

| isomer | ΔH relative to the lowest isomer listed (kcal/mol) |
| --- | --- |
| FC(F)[C@H]1CC[C@@H]2CCCC[C@H]2C1 | 0.0 |
| FC(F)[C@H]1CC[C@H]2CCCC[C@H]2C1 | 2.7 |
| FC(F)[C@H]1CC[C@@H]2CCCC[C@@H]2C1 | 4.3 |
| FC(F)[C@H]1CC[C@H]2CCCC[C@@H]2C1 | 6.3 |

C9H7NO (±0.2 kcal/mol):

| isomer | ΔH relative to the lowest isomer listed (kcal/mol) |
| --- | --- |
| C#CC(=O)/C(=C/C=C)CC#N | 0.0 |
| C#CC(=O)/C(=C\C=C)CC#N | 2.8 |

C14H28BNO5 (±0.3 kcal/mol):

| isomer | ΔH relative to the lowest isomer listed (kcal/mol) |
| --- | --- |
| CCCN[C@H]1[C@@H](C)C[C@@H](B(O)OC(=O)O)C[C@]1(C)CCO | 0.0 |
| CCCN[C@H]1[C@@H](C)C[C@@H](B(O)OC(=O)O)C[C@@]1(C)CCO | 0.2 |
| CCCN[C@H]1[C@H](C)C[C@H](B(O)OC(=O)O)C[C@]1(C)CCO | 0.2 |
| CCCN[C@H]1[C@@H](C)C[C@H](B(O)OC(=O)O)C[C@@]1(C)CCO | 2.3 |

C7H10OS (±0.19 kcal/mol):

| isomer | ΔH relative to the lowest isomer listed (kcal/mol) |
| --- | --- |
| C=C(C)/C=C/[C@H](S)C=O | 0.0 |
| C=C(C)/C=C\[C@H](S)C=O | 3.5 |

C10H18O (±0.2 kcal/mol):

| isomer | ΔH relative to the lowest isomer listed (kcal/mol) |
| --- | --- |
| CC(C)(C)/C=C/[C@H]1C[C@H]1CO | 0.0 |
| CC(C)(C)/C=C/[C@H]1C[C@@H]1CO | 0.9 |
| CC(C)(C)/C=C\[C@H]1C[C@H]1CO | 4.0 |
| CC(C)(C)/C=C\[C@H]1C[C@@H]1CO | 4.1 |

C12H9N5O2 (±0.8 kcal/mol):

| isomer | ΔH relative to the lowest isomer listed (kcal/mol) |
| --- | --- |
| O=C[C@](O)(c1cccc2ncncc12)n1ccnn1 | 0.0 |
| N#CC1(NC(=O)c2cc3ccncc3nn2)COC1 | 18.8 |